Calculated positions (Å), relaxed positions (Å), forces (eV/Å, ±0.009) and work on the way back, half of force times distance (eV), distorted molecules. Atoms in the order of the SMILES, hydrogens last

**CP(C)c1cc(CC(=O)O)n[nH]1**

atom x y z x0 y0 z0 Fx Fy Fz work
C1 -1.689 0.943 2.687 -1.698 0.956 2.690 0.037 0.971 0.213 0.006
P2 0.052 0.376 2.575 0.041 0.377 2.582 0.007 -0.098 0.052 0.000
C3 -0.217 -1.428 2.818 -0.223 -1.423 2.816 0.577 -0.101 0.519 -0.003
C4 0.266 0.401 0.773 0.256 0.414 0.778 -0.434 0.122 0.333 0.004
C5 -0.490 -0.049 -0.277 -0.474 -0.054 -0.303 1.601 0.398 -2.255 0.041
C6 0.286 0.289 -1.497 0.265 0.306 -1.442 -1.550 -0.025 3.956 0.125
C7 -0.035 0.087 -2.897 -0.041 0.052 -2.881 -0.128 -3.394 -0.544 0.055
C8 1.122 -0.568 -3.721 1.082 -0.575 -3.700 -2.091 -0.319 -0.430 0.038
O9 0.886 -1.331 -4.639 0.861 -1.339 -4.599 0.609 0.863 1.021 0.009
O10 2.323 -0.188 -3.366 2.328 -0.186 -3.405 1.296 -1.608 -2.343 0.047
N11 1.353 0.933 -1.093 1.379 0.955 -1.097 1.598 0.813 -1.067 0.032
N12 1.347 1.003 0.228 1.351 1.002 0.240 0.151 -0.063 0.454 0.003
H13 -2.349 0.368 2.043 -2.362 0.386 2.041 -0.062 0.079 -0.143 0.001
H14 -2.026 0.817 3.726 -2.033 0.851 3.722 0.115 0.117 -0.279 0.002
H15 -1.724 2.038 2.430 -1.749 2.008 2.421 -0.109 -1.107 0.208 0.017
H16 -0.512 -1.573 3.883 -0.512 -1.601 3.853 0.206 -0.089 -0.800 0.013
H17 0.728 -1.970 2.607 0.708 -1.956 2.627 -0.551 0.304 0.285 0.010
H18 -0.977 -1.803 2.143 -0.999 -1.814 2.158 -0.221 -0.097 0.031 0.003
H19 -1.405 -0.558 -0.277 -1.410 -0.585 -0.274 -0.993 -0.573 0.205 0.011
H20 -0.299 0.963 -3.368 -0.284 0.996 -3.376 -0.401 2.142 -1.070 0.037
H21 -0.933 -0.581 -2.993 -0.907 -0.596 -2.980 0.946 0.493 0.074 0.009
H22 2.351 0.370 -2.625 2.318 0.379 -2.611 -0.334 1.419 1.997 0.026
H23 2.087 1.473 0.743 2.100 1.447 0.741 -0.266 -0.247 -0.418 0.002

Sum of the work: 0.491 eV. Energy above the relaxed shape: 0.494 eV

**N#CC[C@H](Br)CCS**

atom x y z x0 y0 z0 Fx Fy Fz work
N1 1.387 2.020 2.193 1.387 2.020 2.193 -0.063 -0.014 0.031 0.000
C2 0.443 1.377 2.014 0.443 1.377 2.014 0.010 -0.161 -0.321 0.000
C3 -0.738 0.555 1.743 -0.738 0.555 1.743 0.383 -1.009 2.694 0.000
C4 -0.768 -0.097 0.454 -0.795 0.169 0.266 -2.219 7.676 -6.356 1.648
Br5 -2.466 -0.805 -0.011 -2.466 -0.805 -0.011 -0.429 -0.918 0.359 0.000
C6 0.385 -0.674 -0.173 0.385 -0.674 -0.173 1.635 -2.391 0.796 0.000
C7 0.417 -0.990 -1.661 0.417 -0.990 -1.661 -0.373 0.193 0.032 0.000
S8 0.465 0.474 -2.731 0.465 0.474 -2.731 -0.069 0.021 0.053 0.000
H9 -0.696 -0.339 2.365 -0.696 -0.339 2.365 0.049 0.295 1.335 0.000
H10 -1.628 1.115 2.021 -1.628 1.115 2.021 -0.047 -0.146 -0.355 0.000
H11 -0.887 1.053 -0.357 -0.887 1.053 -0.357 0.293 -2.792 1.882 0.000
H12 1.294 -0.126 0.096 1.294 -0.126 0.096 -0.226 0.052 0.098 0.000
H13 0.388 -1.609 0.393 0.388 -1.609 0.393 1.056 -0.843 -0.344 0.000
H14 1.268 -1.627 -1.889 1.268 -1.627 -1.889 -0.024 0.055 0.111 0.000
H15 -0.485 -1.523 -1.958 -0.485 -1.523 -1.958 0.007 -0.012 -0.020 0.000
H16 1.650 0.930 -2.310 1.650 0.930 -2.310 0.015 -0.006 0.004 0.000

Sum of the work: 1.648 eV. Energy above the relaxed shape: 2.017 eV

**O=S(=O)(O)Cc1ccccc1**

atom x y z x0 y0 z0 Fx Fy Fz work
O1 -1.136 1.640 2.053 -1.136 1.638 2.039 -0.923 -1.054 -0.603 0.005
S2 -1.970 0.532 1.627 -1.937 0.530 1.637 4.487 1.590 0.256 0.074
O3 -2.981 0.059 2.430 -3.000 0.048 2.442 -2.773 -1.052 1.881 0.043
O4 -2.579 0.857 0.258 -2.579 0.878 0.227 0.159 1.405 -2.412 0.052
C5 -0.901 -0.847 1.256 -0.874 -0.837 1.234 1.302 1.754 -0.630 0.033
C6 0.152 -0.476 0.217 0.145 -0.489 0.190 -1.678 -1.002 -0.512 0.019
C7 -0.070 -0.851 -1.104 -0.074 -0.842 -1.140 -0.004 -0.246 -1.432 0.025
C8 0.855 -0.521 -2.130 0.854 -0.507 -2.119 -0.388 0.133 0.202 0.002
C9 1.995 0.204 -1.792 2.007 0.189 -1.774 0.566 -0.183 0.019 0.005
C10 2.206 0.530 -0.448 2.228 0.549 -0.448 1.600 1.056 -0.596 0.028
C11 1.286 0.219 0.515 1.301 0.213 0.531 0.534 0.296 1.214 0.013
H12 -1.982 1.467 -0.273 -2.003 1.511 -0.219 -0.934 -1.042 1.028 0.015
H13 -1.515 -1.620 0.910 -1.535 -1.639 0.915 -0.882 -1.156 -0.399 0.019
H14 -0.430 -1.105 2.180 -0.419 -1.109 2.186 0.124 -0.198 0.706 0.003
H15 -0.970 -1.417 -1.389 -0.972 -1.384 -1.408 0.453 0.315 0.282 0.002
H16 0.678 -0.780 -3.184 0.678 -0.790 -3.147 -0.050 -0.022 0.707 0.013
H17 2.779 0.457 -2.530 2.732 0.446 -2.533 -0.733 -0.157 0.405 0.017
H18 3.131 1.091 -0.163 3.122 1.091 -0.175 -0.967 -0.611 -0.284 0.006
H19 1.459 0.492 1.542 1.464 0.505 1.559 0.111 0.176 0.170 0.003

Sum of the work: 0.378 eV. Energy above the relaxed shape: 0.369 eV

**CS(=O)(=O)N(C(=O)O)[N+](=O)[O-]**

atom x y z x0 y0 z0 Fx Fy Fz work
C1 -0.823 0.606 1.563 -0.822 0.618 1.571 0.704 0.723 0.776 0.008
S2 0.495 -0.376 0.999 0.520 -0.359 1.003 1.990 1.942 0.042 0.041
O3 0.183 -1.730 1.201 0.185 -1.738 1.190 -0.536 -1.858 0.343 0.005
O4 1.737 0.178 1.444 1.746 0.173 1.466 -0.974 -0.409 -0.222 -0.006
N5 0.533 -0.232 -0.674 0.538 -0.195 -0.679 0.675 0.752 0.184 0.015
C6 -0.452 -0.733 -1.554 -0.454 -0.720 -1.587 -0.072 2.786 -3.207 0.071
O7 -0.728 -0.123 -2.593 -0.718 -0.147 -2.595 0.588 -1.504 2.490 0.018
O8 -0.971 -1.845 -1.190 -0.997 -1.856 -1.194 -1.205 -1.495 -0.071 0.024
N9 1.154 1.051 -1.181 1.132 1.044 -1.181 -1.481 -0.314 0.591 0.017
O10 0.763 2.051 -0.633 0.792 2.060 -0.620 0.190 0.109 0.108 0.004
O11 1.887 0.910 -2.090 1.896 0.900 -2.091 0.894 -0.157 -0.680 0.005
H12 -0.590 1.643 1.311 -0.624 1.654 1.316 -0.205 -0.258 0.020 0.002
H13 -0.857 0.471 2.649 -0.858 0.475 2.648 0.090 0.021 -0.198 0.000
H14 -1.727 0.254 1.140 -1.735 0.253 1.108 -0.913 -0.245 -0.539 0.012
H15 -0.614 -2.179 -0.359 -0.602 -2.162 -0.356 0.256 -0.093 0.364 0.001

Sum of the work: 0.220 eV. Energy above the relaxed shape: 0.224 eV

**O/C=C\[C@H]1C[C@@H]1CCl**

atom x y z x0 y0 z0 Fx Fy Fz work
O1 0.866 0.770 -2.327 0.810 0.710 -2.309 -0.975 -2.646 0.664 0.113
C2 0.619 -0.656 -2.270 0.584 -0.621 -2.221 -0.093 2.228 0.994 0.065
C3 -0.009 -1.240 -1.241 -0.045 -1.259 -1.229 0.132 -0.516 0.359 0.005
C4 -0.514 -0.589 0.047 -0.601 -0.571 -0.038 -2.663 0.028 -7.466 0.433
C5 -0.184 -1.113 1.267 -0.239 -1.052 1.340 -2.603 2.807 4.692 0.328
C6 0.274 0.314 0.802 0.307 0.256 0.839 3.817 0.048 0.495 0.071
C7 -0.319 1.564 1.378 -0.215 1.523 1.425 18.083 3.217 -2.857 0.807
Cl8 -0.343 2.871 0.240 -0.171 2.843 0.199 -0.322 0.604 -0.644 -0.023
H9 0.368 1.071 -1.535 0.428 1.163 -1.547 0.622 0.233 -0.777 0.034
H10 0.971 -1.262 -3.079 0.986 -1.147 -3.074 0.268 0.397 -0.490 0.024
H11 -0.123 -2.334 -1.347 -0.160 -2.330 -1.319 -0.058 0.677 0.243 0.006
H12 -1.520 -0.217 -0.111 -1.609 -0.180 -0.132 -0.374 -0.270 0.170 0.010
H13 -1.001 -0.994 2.032 -1.004 -1.020 2.103 1.187 -0.854 -0.563 -0.011
H14 0.529 -1.812 1.344 0.451 -1.879 1.412 2.250 -2.369 0.566 0.011
H15 1.371 0.282 0.495 1.353 0.267 0.564 -1.517 0.540 0.639 0.032
H16 -1.076 1.344 1.687 -1.254 1.425 1.727 -15.524 -3.477 6.172 1.364
H17 0.443 1.894 2.292 0.379 1.874 2.263 -2.232 -0.646 -2.199 0.110

Sum of the work: 3.378 eV. Energy above the relaxed shape: 3.105 eV

**CP(C)NC(=O)NC#N**

atom x y z x0 y0 z0 Fx Fy Fz work
C1 1.819 -1.121 -0.492 1.838 -1.124 -0.604 2.132 0.870 -5.935 0.351
P2 0.836 -0.742 0.845 0.958 -0.761 0.954 6.852 -0.598 5.507 0.724
C3 1.639 0.913 1.246 1.591 0.920 1.288 -3.266 1.117 1.040 0.104
N4 -0.527 -0.270 0.367 -0.646 -0.418 0.373 -12.592 -1.721 0.139 0.877
C5 -1.018 0.482 -0.648 -0.994 0.448 -0.615 3.933 -0.286 -0.680 0.041
O6 -0.217 1.051 -1.350 -0.244 1.140 -1.263 0.122 1.393 -0.804 0.025
N7 -2.310 0.488 -1.003 -2.380 0.514 -0.879 -1.679 -5.572 5.450 0.324
C8 -3.274 -0.195 -0.298 -3.306 -0.199 -0.237 -4.194 -3.426 3.552 0.182
N9 -4.087 -0.871 0.387 -4.061 -0.847 0.361 5.140 4.256 -4.355 0.175
H10 1.876 -0.318 -1.409 1.730 -0.326 -1.334 -0.539 -1.536 2.209 0.128
H11 1.523 -2.034 -0.997 1.469 -2.061 -1.018 -0.336 -0.301 0.001 0.013
H12 2.893 -1.272 -0.355 2.894 -1.256 -0.361 -0.181 0.040 0.958 -0.003
H13 1.472 1.590 0.370 1.496 1.575 0.424 0.508 -0.525 0.706 0.029
H14 2.643 0.861 1.575 2.641 0.825 1.562 1.040 -0.195 0.031 0.002
H15 1.022 1.382 2.145 1.058 1.345 2.137 1.208 -0.918 -1.739 0.046
H16 -1.495 -0.990 0.841 -1.394 -0.925 0.820 3.712 2.834 -1.629 0.297
H17 -2.549 1.130 -1.592 -2.649 1.150 -1.611 -1.859 4.569 -4.449 0.181

Sum of the work: 3.497 eV. Energy above the relaxed shape: 3.700 eV